## Proton affinities (calculated, isolated molecules, 298.15 K, from a machine-learned potential, ±2 kJ/mol)

### CC(=O)NC(C)(C)CF

ion formed	atom	proton affinity (kJ/mol)
CC(=[OH+])NC(C)(C)CF	O	898

### CC(=O)NC(C)(C)CS

ion formed	atom	proton affinity (kJ/mol)
CC(=[OH+])NC(C)(C)CS	O	904

### CC(=O)NCC(C)(C)F

ion formed	atom	proton affinity (kJ/mol)
CC(=[OH+])NCC(C)(C)F	O	904

### CC(=O)NCC(C)(C)N

ion formed	atom	proton affinity (kJ/mol)
CC(=O)NCC(C)(C)[NH3+]	N	984

### CC(=O)NCC(C)(C)O

ion formed	atom	proton affinity (kJ/mol)
CC(=[OH+])NCC(C)(C)O	O	935

### CC(=O)NCC(C)(C)S

ion formed	atom	proton affinity (kJ/mol)
CC(=[OH+])NCC(C)(C)S	O	907
CC(=O)NCC(C)(C)[SH2+]	S	845